Reaction enthalpies from bond strengths (computed, gas phase, 298.15 K, bond dissociation enthalpies in kJ/mol, ±3 kJ/mol)

COC1CCCCC1Cc1ccccc1 + [H][H] → c1ccccc1 + COC1CCCCC1C
Broken: C-C in COC1CCCCC1Cc1ccccc1 435.3, H-H in [H][H] 435.4
Formed: C-H in c1ccccc1 471.0, C-H in COC1CCCCC1C 425.4
ΔH = 870.7 - 896.4 = -25.7 kJ/mol